Calculated positions (Å), relaxed positions (Å), forces (eV/Å, ±0.009) and work on the way back, half of force times distance (eV), distorted molecules. Atoms in the order of the SMILES, hydrogens last

[N-]=[N+]=CO

6
positions, relaxed positions, forces, work
N 1.948 -1.102 -0.136 1.887 -1.092 -0.104 -5.015 1.993 -0.059 0.162
N 0.836 -0.622 -0.190 0.861 -0.597 -0.198 5.893 -2.367 -0.371 0.046
C -0.283 -0.030 -0.355 -0.282 0.011 -0.304 1.524 1.371 5.432 0.167
O -0.833 0.483 0.850 -0.887 0.426 0.861 -0.279 -2.524 -1.199 0.073
H -0.807 -0.152 -1.174 -0.834 -0.118 -1.217 -2.525 -0.550 -3.746 0.105
H -0.692 1.394 0.892 -0.744 1.370 0.961 0.402 2.077 -0.059 -0.037

Sum of the work: 0.516 eV. Energy above the relaxed shape: 0.507 eV

CC#CCC(=O)O

13
positions, relaxed positions, forces, work
C 2.763 0.554 -0.242 2.847 0.582 -0.288 2.552 3.676 2.404 0.103
C 1.299 0.712 -0.283 1.390 0.512 -0.255 1.370 -2.915 0.753 0.364
C 0.209 0.117 -0.248 0.188 0.444 -0.223 -1.704 3.775 -0.468 0.629
C -1.247 0.477 -0.234 -1.264 0.366 -0.185 -2.761 -3.767 -2.300 0.176
C -1.892 -1.124 0.406 -1.786 -0.903 0.451 -6.724 15.436 -7.863 1.172
O -1.153 -1.756 0.861 -1.138 -1.802 0.904 7.869 -10.352 6.375 0.434
O -3.234 -0.970 0.278 -3.138 -0.897 0.444 0.399 -4.833 2.803 0.075
H 3.152 0.489 -1.223 3.207 0.656 -1.312 0.372 -0.030 -1.075 0.056
H 3.247 1.693 0.191 3.204 1.448 0.264 -1.300 -3.199 -1.254 0.374
H 3.374 -0.205 0.385 3.279 -0.310 0.163 -2.005 0.933 -0.672 0.121
H -1.857 0.499 -1.406 -1.688 0.424 -1.189 2.228 0.196 3.420 0.552
H -1.662 1.314 0.394 -1.689 1.205 0.369 0.940 -0.938 -0.623 0.046
H -3.406 -1.826 0.856 -3.413 -1.725 0.857 -1.235 2.016 -1.502 0.105

Sum of the work: 4.209 eV. Energy above the relaxed shape: 4.648 eV

Nc1ccc(C=C=CCO)cc1

23
positions, relaxed positions, forces, work
N -3.854 2.363 0.109 -3.868 2.239 -0.104 3.922 0.811 -0.358 -0.040
C -2.826 1.349 0.285 -2.770 1.415 0.150 2.574 9.057 -4.469 0.673
C -1.491 1.851 -0.293 -1.500 1.758 -0.328 -7.463 3.291 -0.491 -0.111
C -0.568 1.066 0.000 -0.419 0.917 -0.130 10.364 -5.199 -1.327 1.246
C -0.646 -0.339 0.557 -0.566 -0.298 0.547 4.889 2.451 -0.194 0.247
C 0.584 -1.181 0.800 0.564 -1.209 0.775 4.476 -1.381 -1.356 -0.008
C 2.054 -1.070 0.435 1.807 -0.978 0.423 -15.670 -1.657 4.051 1.835
C 3.170 -0.726 0.205 3.036 -0.737 0.041 4.488 -0.594 -7.891 0.350
C 3.624 -1.105 -1.323 3.574 -1.149 -1.301 2.592 0.236 3.070 -0.036
O 4.799 -2.012 -1.036 4.675 -2.038 -1.178 -4.649 -2.529 0.364 0.295
C -1.794 -0.714 1.097 -1.836 -0.636 1.016 1.457 8.349 -3.704 0.445
C -2.782 0.220 0.868 -2.923 0.204 0.822 -6.520 -4.792 3.597 0.415
H -3.666 3.388 -0.231 -3.638 3.211 -0.223 -0.423 -3.543 0.997 0.312
H -4.727 2.014 0.219 -4.628 2.122 0.545 -3.240 -0.364 0.250 -0.139
H -1.442 2.773 -0.954 -1.367 2.691 -0.860 0.033 -1.275 1.208 0.110
H 0.572 1.341 -0.560 0.555 1.202 -0.503 -3.106 -0.955 1.967 0.149
H 0.329 -2.221 1.171 0.340 -2.143 1.280 0.347 1.373 -0.328 0.038
H 3.846 -0.188 0.618 3.728 -0.241 0.714 4.168 3.138 3.307 -0.170
H 2.761 -1.501 -1.819 2.773 -1.587 -1.900 -0.011 -0.624 -0.515 0.048
H 4.126 -0.305 -1.854 3.963 -0.282 -1.832 -0.514 0.428 0.011 0.047
H 4.182 -2.797 -0.645 4.372 -2.809 -0.694 2.909 2.200 -1.133 0.291
H -1.939 -1.587 1.323 -1.974 -1.570 1.545 -1.859 -8.974 3.104 0.301
H -3.817 -0.143 1.206 -3.899 -0.082 1.192 1.236 0.554 -0.161 -0.033

Sum of the work: 6.262 eV. Energy above the relaxed shape: 6.915 eV

C=C(C)/N=C\C=C\CF

19
positions, relaxed positions, forces, work
C -0.495 -2.143 -0.706 -0.530 -2.264 -0.601 -4.157 -10.449 5.893 1.014
C 0.489 -1.575 -1.083 0.509 -1.562 -1.065 9.720 7.359 -4.094 0.108
C 1.990 -1.995 -1.000 1.933 -2.010 -0.971 -1.824 3.829 -5.022 -0.050
N 0.344 -0.329 -1.791 0.345 -0.367 -1.796 0.188 -0.393 -0.925 0.010
C -0.074 0.709 -1.213 -0.073 0.695 -1.224 -0.329 3.154 0.342 -0.024
C -0.306 0.861 0.241 -0.372 0.889 0.192 -3.086 11.109 -5.042 0.381
C -0.865 2.095 0.718 -0.804 2.072 0.642 2.468 -2.168 -5.500 0.309
C -1.120 2.358 2.094 -1.105 2.371 2.069 0.793 3.260 0.848 0.017
F -0.952 1.274 2.839 -0.889 1.267 2.868 0.257 -1.473 1.231 0.031
H -1.449 -1.836 -0.661 -1.542 -1.907 -0.721 -3.093 1.013 -0.236 0.115
H -0.234 -3.256 -0.138 -0.375 -3.223 -0.131 -1.183 3.049 -1.601 0.128
H 2.369 -2.020 -2.116 2.367 -2.087 -1.967 -0.618 -0.377 2.282 0.183
H 2.589 -1.279 -0.494 2.523 -1.279 -0.416 0.287 0.458 0.680 0.017
H 1.842 -2.857 -0.563 2.004 -2.973 -0.471 0.713 -4.775 2.185 0.435
H -0.233 1.749 -1.790 -0.198 1.569 -1.861 0.436 -2.480 0.758 0.204
H -0.211 0.076 0.699 -0.226 0.065 0.875 1.076 -7.848 5.748 0.541
H -0.996 2.964 -0.130 -0.958 2.895 -0.049 0.244 -2.163 2.452 0.179
H -2.133 2.707 2.168 -2.146 2.673 2.190 -0.630 0.337 0.494 0.004
H -0.410 3.216 2.467 -0.467 3.178 2.435 -1.264 -1.443 -0.493 0.071

Sum of the work: 3.674 eV. Energy above the relaxed shape: 3.707 eV

C=C[C@@H](N)O/C=C/C#N

17
positions, relaxed positions, forces, work
C 1.914 -0.709 -0.494 1.868 -0.792 -0.467 -5.711 -0.857 1.112 0.182
C 0.669 -1.044 -1.061 0.693 -1.015 -1.047 4.048 1.871 1.207 0.084
C -0.595 -0.881 -0.357 -0.636 -0.900 -0.359 -3.460 0.297 0.076 0.068
N -1.218 -2.169 -0.307 -1.274 -2.170 -0.341 -3.403 0.503 0.404 0.088
O -0.486 -0.424 1.029 -0.498 -0.401 0.996 0.304 1.219 -0.771 0.025
C -0.371 0.928 1.161 -0.385 0.918 1.177 -0.762 -3.719 5.895 0.071
C -0.213 1.788 0.256 -0.207 1.865 0.238 1.040 6.494 -1.110 0.263
C -0.054 3.229 0.630 -0.140 3.232 0.630 -0.805 3.836 0.635 0.040
N -0.068 4.431 0.837 -0.079 4.348 0.933 0.275 -5.552 -0.894 0.186
H 2.717 -0.955 -1.061 2.789 -0.922 -1.016 2.608 -0.270 -1.175 0.063
H 1.917 -0.461 0.594 1.937 -0.474 0.563 0.439 -0.024 -1.257 0.024
H 0.637 -1.347 -2.091 0.631 -1.337 -2.079 -0.200 -0.175 -0.179 -0.001
H -1.395 -0.121 -0.907 -1.284 -0.195 -0.886 2.125 -1.779 1.209 0.196
H -0.656 -2.870 0.152 -0.702 -2.856 0.131 -0.047 0.108 0.218 0.000
H -2.244 -2.105 0.118 -2.177 -2.125 0.110 3.227 -0.347 -1.043 0.116
H -0.434 1.258 2.258 -0.455 1.182 2.224 0.075 -0.738 -1.781 0.058
H -0.059 1.684 -0.744 -0.081 1.641 -0.809 0.249 -0.868 -2.544 0.099

Sum of the work: 1.561 eV. Energy above the relaxed shape: 1.598 eV

CC(=O)CCSC(=O)CCO

23
positions, relaxed positions, forces, work
C -2.055 0.161 -3.149 -2.075 0.143 -3.144 -0.997 -0.882 -1.305 0.015
C -1.720 1.123 -2.080 -1.746 1.089 -2.021 -1.242 -3.873 2.454 0.154
O -1.423 2.241 -2.228 -1.399 2.232 -2.222 1.023 3.528 -0.839 -0.006
C -1.863 0.520 -0.653 -1.874 0.536 -0.616 -0.089 0.858 0.725 0.021
C -1.222 1.434 0.437 -1.249 1.436 0.430 -1.166 0.919 -1.196 0.021
S 0.564 1.490 0.313 0.551 1.501 0.299 0.182 0.565 -0.287 0.004
C 0.974 0.050 1.165 0.951 0.022 1.171 -1.301 -2.576 1.406 0.055
O 0.112 -0.742 1.617 0.109 -0.738 1.605 1.293 1.442 -0.835 0.006
C 2.452 -0.249 1.360 2.435 -0.210 1.337 -0.331 2.658 -2.239 0.080
C 2.767 -1.638 1.664 2.746 -1.662 1.669 -2.279 -1.644 -0.548 0.042
O 2.266 -2.038 2.896 2.242 -2.041 2.931 -0.996 -0.219 1.203 0.033
H -3.006 -0.424 -2.946 -2.997 -0.398 -2.937 1.002 0.915 -0.065 0.016
H -1.279 -0.618 -3.211 -1.278 -0.599 -3.222 -0.077 0.397 -0.096 0.004
H -2.154 0.716 -4.101 -2.155 0.686 -4.079 0.118 -0.551 0.379 0.012
H -2.945 0.383 -0.437 -2.944 0.420 -0.415 0.425 0.352 -0.187 0.005
H -1.473 -0.486 -0.555 -1.449 -0.468 -0.573 0.351 -0.175 -0.262 0.005
H -1.581 2.506 0.293 -1.583 2.463 0.304 0.567 -1.376 0.150 0.030
H -1.488 1.108 1.428 -1.486 1.089 1.432 -0.034 -0.179 0.287 0.002
H 2.943 0.125 0.416 2.953 0.109 0.432 -0.188 -0.567 0.737 0.009
H 2.798 0.443 2.107 2.777 0.432 2.152 0.250 0.178 0.659 0.011
H 3.781 -1.787 1.730 3.825 -1.797 1.712 2.446 -0.267 -0.120 0.056
H 2.348 -2.321 0.892 2.356 -2.311 0.880 0.388 0.466 0.041 0.004
H 1.294 -1.958 2.857 1.287 -1.934 2.876 0.658 0.032 -0.060 -0.002

Sum of the work: 0.578 eV. Energy above the relaxed shape: 0.572 eV